Enthalpies of isomers of C5H11NOS (calculated, isolated molecules, 298.15 K, from a machine-learned potential, ±0.8 kJ/mol):

{"isomer": "CS[C@@H]1C[C@H](N)CO1", "relative_enthalpy_kj_per_mol": 2.5}
{"isomer": "CS[C@@H]1C[C@@H](N)CO1", "relative_enthalpy_kj_per_mol": 0.0}